Computed enthalpies of isomers of C10H19NOS (isolated molecules, 298.15 K, machine-learned potential, ±1 kJ/mol)

isomer	enthalpy above the lowest of these (kJ/mol)
CS[C@@H]1C[C@H](C)CC[C@H]1NC(C)=O	0.0
CS[C@@H]1C[C@@H](C)CC[C@@H]1NC(C)=O	1.1
CS[C@@H]1C[C@H](C)CC[C@@H]1NC(C)=O	1.3
CS[C@@H]1C[C@@H](C)CC[C@H]1NC(C)=O	7.2